Distorted molecules, calculated positions (Å), relaxed positions (Å), forces (kJ/mol/Å, ±0.9) and work on the way back, half of force times distance (kJ/mol). Atoms in the order of the SMILES, hydrogens last

## CSCOC(=O)CC(C)(C)C

27
positions, relaxed positions, forces, work
C -3.253 1.129 -1.157 -3.253 1.129 -1.157 -1.7 -1.0 2.2 0.0
S -2.421 -0.060 -2.225 -2.421 -0.060 -2.225 0.1 0.0 -1.5 0.0
C -2.357 -1.441 -1.089 -2.357 -1.441 -1.089 1.1 -0.2 0.0 0.0
O -1.455 -1.227 -0.001 -1.455 -1.227 -0.001 2.3 -2.5 0.4 0.0
C -0.155 -1.517 -0.264 -0.155 -1.517 -0.264 -3.2 -0.7 -2.2 0.0
O 0.212 -2.010 -1.298 0.212 -2.010 -1.298 -0.5 0.2 0.3 0.0
C 0.734 -1.127 0.881 0.734 -1.127 0.881 22.3 -36.3 12.0 0.0
C 1.473 0.207 0.643 1.473 0.207 0.643 -6.5 -91.4 12.4 0.0
C 2.247 0.532 1.918 2.247 0.532 1.918 -10.0 8.8 -0.4 0.0
C 0.418 1.230 0.367 0.471 1.324 0.356 247.4 377.3 -45.8 24.5
C 2.448 0.080 -0.525 2.448 0.080 -0.525 -5.6 4.3 -1.9 0.0
H -4.241 0.768 -0.875 -4.241 0.768 -0.875 1.5 0.8 -0.4 0.0
H -2.658 1.326 -0.269 -2.658 1.326 -0.269 -0.3 -0.3 -0.3 0.0
H -3.360 2.048 -1.726 -3.360 2.048 -1.726 -0.1 0.9 -0.6 0.0
H -2.055 -2.314 -1.662 -2.055 -2.314 -1.662 0.0 0.1 0.6 0.0
H -3.329 -1.593 -0.629 -3.329 -1.593 -0.629 -0.5 -0.1 -0.2 0.0
H 0.132 -1.049 1.786 0.132 -1.049 1.786 1.9 0.9 -2.0 0.0
H 1.469 -1.922 1.011 1.469 -1.922 1.011 -2.6 -6.6 1.4 0.0
H 2.958 -0.259 2.156 2.958 -0.259 2.156 -1.3 -0.8 -2.6 0.0
H 2.803 1.462 1.796 2.803 1.462 1.796 0.2 1.5 -1.1 0.0
H 1.571 0.651 2.766 1.571 0.651 2.766 0.9 -0.5 0.0 0.0
H -0.258 1.412 1.164 -0.258 1.412 1.164 -77.2 -25.1 71.0 0.0
H 0.993 2.278 0.264 0.993 2.278 0.264 -109.1 -187.7 18.0 0.0
H -0.069 1.145 -0.575 -0.069 1.145 -0.575 -55.2 -46.4 -61.9 0.0
H 3.180 -0.708 -0.336 3.180 -0.708 -0.336 -3.8 2.5 1.7 0.0
H 2.987 1.018 -0.661 2.987 1.018 -0.661 -0.5 2.6 0.6 0.0
H 1.932 -0.159 -1.453 1.932 -0.159 -1.453 0.6 -0.3 0.5 0.0

Sum of the work: 24.5 kJ/mol. Energy above the relaxed shape: 26.7 kJ/mol

## O=[N+]([O-])C(O)(O)Cc1cccs1

19
positions, relaxed positions, forces, work
O 1.556 -0.004 1.937 1.494 0.048 1.929 -163.0 77.4 -47.4 7.3
N 0.940 0.965 1.401 0.913 0.986 1.398 -97.6 -455.2 186.3 -3.7
O 1.481 1.900 1.000 1.435 1.946 0.878 137.1 363.5 -177.6 16.0
C -0.772 0.920 1.276 -0.660 0.923 1.359 320.3 -42.8 280.5 29.5
O -1.077 -0.255 2.109 -1.026 -0.166 2.102 -851.0 681.8 -380.0 10.0
O -1.049 2.204 1.877 -1.152 2.080 1.895 -95.8 -380.9 103.9 29.5
C -1.086 0.806 -0.187 -1.054 0.853 -0.109 -200.2 -313.7 320.1 1.9
C -0.268 -0.267 -0.877 -0.386 -0.260 -0.848 -589.3 -137.5 295.2 38.6
C 0.688 -0.176 -1.756 0.702 -0.167 -1.671 94.0 370.5 120.6 7.5
C 1.085 -1.403 -2.102 1.118 -1.424 -2.187 301.8 -180.9 -404.0 24.0
C 0.311 -2.445 -1.879 0.334 -2.450 -1.744 -176.4 -152.2 255.7 15.6
S -0.908 -1.965 -0.715 -0.903 -1.896 -0.699 92.8 150.4 -73.0 4.8
H -0.339 -0.612 2.300 -0.223 -0.694 2.246 848.8 -396.3 207.8 59.9
H -1.206 1.868 2.824 -1.216 1.949 2.847 20.4 120.8 -162.3 2.9
H -0.805 1.684 -0.551 -0.798 1.805 -0.568 53.7 386.5 -179.8 25.1
H -2.235 0.728 0.040 -2.139 0.751 -0.113 163.3 -21.1 -179.8 21.4
H 1.173 0.798 -1.839 1.187 0.773 -1.891 16.6 -49.5 -65.7 2.4
H 1.880 -1.497 -2.789 1.956 -1.559 -2.852 108.1 -31.3 -49.7 6.6
H 0.485 -3.505 -1.959 0.416 -3.498 -1.974 16.2 10.5 -50.8 -0.1

Sum of the work: 299.1 kJ/mol. Energy above the relaxed shape: 298.0 kJ/mol

## O/N=C(\CCF)c1cccs1

19
positions, relaxed positions, forces, work
O -2.729 0.985 1.202 -2.677 0.940 1.165 169.8 -187.3 119.9 6.4
N -1.940 0.987 0.090 -1.882 0.927 0.015 301.4 -120.0 -201.2 19.9
C -0.899 0.131 0.103 -0.886 0.122 0.136 -261.4 107.5 124.9 -0.1
C -0.687 -0.729 1.329 -0.612 -0.686 1.372 387.6 189.4 -55.9 17.4
C 0.119 0.172 2.350 0.153 0.148 2.381 79.6 -367.0 40.1 6.4
F 0.368 -0.714 3.504 0.413 -0.623 3.504 -19.0 123.6 -133.3 5.2
C 0.080 0.069 -0.987 0.027 0.055 -0.999 -278.4 206.3 -86.5 6.5
C 1.229 -0.600 -1.052 1.208 -0.641 -1.086 59.3 -26.8 -163.8 2.7
C 1.807 -0.472 -2.370 1.859 -0.467 -2.334 343.4 -270.9 204.8 11.9
C 1.176 0.318 -3.194 1.158 0.356 -3.169 -139.2 64.8 36.9 2.9
S -0.238 0.945 -2.570 -0.287 0.927 -2.452 -105.0 -23.7 236.9 16.8
H -3.413 1.529 0.918 -3.376 1.550 0.918 -183.7 143.2 -49.7 -1.9
H -0.049 -1.584 1.089 -0.033 -1.571 1.121 -12.7 10.7 2.5 0.0
H -1.516 -1.066 1.822 -1.555 -1.000 1.812 -229.9 -54.1 85.6 2.3
H 1.105 0.519 2.030 1.109 0.481 1.978 -25.9 -24.9 -23.4 1.0
H -0.444 0.957 2.714 -0.433 1.011 2.693 -121.5 150.9 63.5 2.7
H 1.622 -1.194 -0.269 1.601 -1.250 -0.286 36.0 -42.6 47.8 0.4
H 2.764 -0.997 -2.616 2.797 -0.929 -2.598 -95.4 65.5 17.1 0.8
H 1.448 0.668 -4.102 1.414 0.653 -4.172 95.3 55.1 -266.2 7.3

Sum of the work: 108.6 kJ/mol. Energy above the relaxed shape: 110.9 kJ/mol

## CC(=O)N[C@H](O)C(=O)CC(F)(F)F

21
positions, relaxed positions, forces, work
C -0.532 0.511 -3.716 -0.532 0.511 -3.716 -220.9 -549.3 -84.2 0.0
C -0.335 -0.373 -2.518 -0.335 -0.373 -2.518 -5.5 -11.4 -9.3 0.0
O -0.430 -1.593 -2.575 -0.430 -1.593 -2.575 0.7 -2.7 4.7 0.0
N -0.074 0.244 -1.342 -0.074 0.244 -1.342 -0.1 5.8 -1.4 0.0
C 0.109 -0.554 -0.166 0.109 -0.554 -0.166 0.7 -1.0 0.4 0.0
O -0.997 -1.361 0.133 -0.997 -1.361 0.133 -0.2 -0.5 -0.7 0.0
C 0.340 0.370 1.025 0.340 0.370 1.025 0.1 3.4 2.6 0.0
O 0.586 1.540 0.868 0.586 1.540 0.868 -0.5 -1.8 -1.4 0.0
C 0.232 -0.303 2.371 0.232 -0.303 2.371 0.5 -1.8 1.0 0.0
C 0.639 0.570 3.529 0.639 0.570 3.529 1.0 0.0 -0.8 0.0
F 0.562 -0.128 4.671 0.562 -0.128 4.671 0.2 0.5 -0.7 0.0
F -0.150 1.634 3.662 -0.150 1.634 3.662 -0.3 0.0 -0.2 0.0
F 1.897 1.001 3.414 1.897 1.001 3.414 -1.0 -1.1 0.4 0.0
H -0.057 0.045 -4.574 -0.057 0.045 -4.574 -4.9 -8.0 1.7 0.0
H -0.180 1.391 -3.586 -0.132 1.512 -3.568 231.7 577.8 87.9 41.3
H -1.598 0.584 -3.920 -1.598 0.584 -3.920 -2.1 -9.8 -1.1 0.0
H -0.009 1.245 -1.250 -0.009 1.245 -1.250 0.1 -2.0 0.9 0.0
H 1.001 -1.180 -0.295 1.001 -1.180 -0.295 0.0 0.2 0.1 0.0
H -1.100 -1.931 -0.642 -1.100 -1.931 -0.642 0.2 0.7 0.5 0.0
H -0.798 -0.629 2.514 -0.798 -0.629 2.514 0.7 0.5 -0.4 0.0
H 0.847 -1.202 2.380 0.847 -1.202 2.380 -0.4 0.6 0.1 0.0

Sum of the work: 41.3 kJ/mol. Energy above the relaxed shape: 36.3 kJ/mol